# Bond strengths, computed (gas phase, 298.15 K, some bonds left out, ±2 kJ/mol)

## NCCC(=O)NCN

bond	radicals formed	bond dissociation enthalpy (kJ/mol)
N-H	NCCC(=O)[N]CN + [H]	456.5
N-H	[NH]CNC(=O)CCN + [H]	428.6
N-H	[NH]CCC(=O)NCN + [H]	420.6
C-N	NCC[C]=O + [NH]CN	411.3
C-H	NC[CH]C(=O)NCN + [H]	401.4
C-N	[NH]C(=O)CCN + [CH2]N	390.9
C-H	N[CH]NC(=O)CCN + [H]	390.5
C-H	N[CH]CC(=O)NCN + [H]	385.7
C-C	[CH2]CN + NCN[C]=O	378.3
C-N	[NH2] + [CH2]CC(=O)NCN	367.8
C-N	[CH2]NC(=O)CCN + [NH2]	344.0
C-C	[CH2]N + [CH2]C(=O)NCN	340.1

## O=C(O)C1C=CC=CC=C1

bond	radicals formed	bond dissociation enthalpy (kJ/mol)
C-H	O=C(O)C1[C]=CC=CC=C1 + [H]	468.4
O-H	[O]C(=O)C1C=CC=CC=C1 + [H]	459.2
C-O	O=[C]C1C=CC=CC=C1 + [OH]	458.8
C-H	O=C(O)C1C=C[C]=CC=C1 + [H]	453.0
C-H	O=C(O)C1C=[C]C=CC=C1 + [H]	451.5
C-H	O=C(O)[C]1C=CC=CC=C1 + [H]	289.1
C-C	O=[C]O + [CH]1C=CC=CC=C1	275.2

## N=C(N)CC(N)=O

bond	radicals formed	bond dissociation enthalpy (kJ/mol)
N-H	[NH]C(=O)CC(=N)N + [H]	477.0
N-H	[NH]C(=N)CC(N)=O + [H]	425.7
C-N	N=C(N)C[C]=O + [NH2]	422.1
C-N	N=[C]CC(N)=O + [NH2]	406.9
N-H	[N]=C(N)CC(N)=O + [H]	402.3
C-H	N=C(N)[CH]C(N)=O + [H]	376.5
C-C	N=[C]N + [CH2]C(N)=O	369.1
C-C	[CH2]C(=N)N + N[C]=O	344.2

## N#CCCC(=O)NO

bond	radicals formed	bond dissociation enthalpy (kJ/mol)
C-C	[C]#N + [CH2]CC(=O)NO	502.6
C-H	N#CC[CH]C(=O)NO + [H]	399.0
C-H	N#C[CH]CC(=O)NO + [H]	393.6
N-H	N#CCCC(=O)[N]O + [H]	356.7
C-N	N#CCC[C]=O + [NH]O	328.3
C-C	[CH2]C#N + [CH2]C(=O)NO	327.8
O-H	N#CCCC(=O)N[O] + [H]	326.6
N-O	N#CCCC([NH])=O + [OH]	295.1

## [N-]=[N+]=NCC=CCC(N)=O

bond	radicals formed	bond dissociation enthalpy (kJ/mol)
N-H	[N-]=[N+]=NCC=CCC([NH])=O + [H]	468.6
C-H	[N-]=[N+]=NC[C]=CCC(N)=O + [H]	459.7
C-H	[N-]=[N+]=NCC=[C]CC(N)=O + [H]	454.0
C-N	[N-]=[N+]=NCC=CC[C]=O + [NH2]	412.7
C-C	[CH]=CCN=[N+]=[N-] + [CH2]C(N)=O	409.5
C-C	[CH2]N=[N+]=[N-] + [CH]=CCC(N)=O	388.8
C-H	[N-]=[N+]=NCC=C[CH]C(N)=O + [H]	343.6
C-H	[N-]=[N+]=N[CH]C=CCC(N)=O + [H]	334.4
C-C	[CH2]C=CCN=[N+]=[N-] + N[C]=O	303.1
C-N	[N]=[N+]=[N-] + [CH2]C=CCC(N)=O	238.1

## COc1ccc2ccc(-c3ccccc3)nc2c1

bond	radicals formed	bond dissociation enthalpy (kJ/mol)
C-H	COc1[c]c2nc(-c3ccccc3)ccc2cc1 + [H]	481.9
C-H	COc1[c]cc2ccc(-c3ccccc3)nc2c1 + [H]	479.3
C-C	COc1ccc2cc[c]nc2c1 + [c]1ccccc1	473.9
C-H	COc1c[c]c2ccc(-c3ccccc3)nc2c1 + [H]	472.3
C-H	COc1ccc2ccc(-c3cc[c]cc3)nc2c1 + [H]	471.8
C-H	COc1ccc2ccc(-c3c[c]ccc3)nc2c1 + [H]	470.3
C-H	COc1ccc2[c]cc(-c3ccccc3)nc2c1 + [H]	469.7
C-H	COc1ccc2c[c]c(-c3ccccc3)nc2c1 + [H]	467.8
C-H	COc1ccc2ccc(-c3[c]cccc3)nc2c1 + [H]	465.2
C-O	C[O] + [c]1ccc2ccc(-c3ccccc3)nc2c1	431.9
C-H	[CH2]Oc1ccc2ccc(-c3ccccc3)nc2c1 + [H]	411.0
C-O	[CH3] + [O]c1ccc2ccc(-c3ccccc3)nc2c1	275.2

## NC(C(=O)O)C(=O)OC[N+](=O)[O-]

bond	radicals formed	bond dissociation enthalpy (kJ/mol)
O-H	NC(C([O])=O)C(=O)OC[N+](=O)[O-] + [H]	473.3
C-O	NC([C]=O)C(=O)OC[N+](=O)[O-] + [OH]	460.9
N-H	[NH]C(C(=O)O)C(=O)OC[N+](=O)[O-] + [H]	435.4
C-H	NC(C(=O)O)C(=O)O[CH][N+](=O)[O-] + [H]	422.1
C-O	NC([C]=O)C(=O)O + [O]C[N+](=O)[O-]	413.7
C-O	NC(C([O])=O)C(=O)O + [CH2][N+](=O)[O-]	371.0
C-N	[NH2] + O=C(O)[CH]C(=O)OC[N+](=O)[O-]	338.8
C-H	N[C](C(=O)O)C(=O)OC[N+](=O)[O-] + [H]	315.3
C-C	N[CH]C(=O)O + O=[C]OC[N+](=O)[O-]	311.0
C-C	N[CH]C(=O)OC[N+](=O)[O-] + O=[C]O	288.6
C-N	[CH2]OC(=O)C(N)C(=O)O + O=[N+][O-]	246.5

## CC(=O)Nc1cc2ccc(CO)cc2o1

bond	radicals formed	bond dissociation enthalpy (kJ/mol)
C-H	CC(=O)Nc1[c]c2ccc(CO)cc2o1 + [H]	509.4
C-N	CC([NH])=O + OCc1ccc2c[c]oc2c1	496.0
C-H	CC(=O)Nc1cc2ccc(CO)[c]c2o1 + [H]	480.9
C-H	CC(=O)Nc1cc2[c]cc(CO)cc2o1 + [H]	475.1
C-H	CC(=O)Nc1cc2c[c]c(CO)cc2o1 + [H]	473.8
O-H	CC(=O)Nc1cc2ccc(C[O])cc2o1 + [H]	437.8
C-C	CC(=O)Nc1cc2cc[c]cc2o1 + [CH2]O	416.6
C-H	[CH2]C(=O)Nc1cc2ccc(CO)cc2o1 + [H]	408.3
C-C	[CH3] + O=[C]Nc1cc2ccc(CO)cc2o1	375.5
N-H	CC(=O)[N]c1cc2ccc(CO)cc2o1 + [H]	361.4
C-H	CC(=O)Nc1cc2ccc([CH]O)cc2o1 + [H]	345.2
C-O	[CH2]c1ccc2cc(NC(C)=O)oc2c1 + [OH]	336.3
C-N	C[C]=O + [NH]c1cc2ccc(CO)cc2o1	300.8